Computed isomers (gas phase, 298.15 K, ±0.3 kcal/mol)

C12H13ClF3NO3S

| isomer | enthalpy above the lowest of these (kcal/mol) |
| --- | --- |
| C=C(OC)[C@](Cl)(SC)[C@H](Oc1cccnc1)OC(F)(F)F | 0.0 |
| C=C(OC)[C@](Cl)(SC)[C@@H](Oc1cccnc1)OC(F)(F)F | 0.5 |

C6H12ClNO2S

| isomer | enthalpy above the lowest of these (kcal/mol) |
| --- | --- |
| CN(/C=C/S(C)(=O)=O)CCCl | 0.0 |
| CN(/C=C/CCl)CS(C)(=O)=O | 2.5 |

C11H19BrFNO

| isomer | enthalpy above the lowest of these (kcal/mol) |
| --- | --- |
| C[C@](F)(CO)[C@H]1[C@H]2NCC[C@H]2CC[C@H]1Br | 0.0 |
| C[C@](F)(CO)[C@@H]1[C@H]2NCC[C@@H]2CC[C@@H]1Br | 0.9 |
| C[C@](F)(CO)[C@H]1[C@@H]2NCC[C@@H]2CC[C@@H]1Br | 1.7 |
| C[C@](F)(CO)[C@H]1[C@H]2NCC[C@@H]2CC[C@H]1Br | 6.3 |